**Bond strengths of CC(=O)NCC#CCC#N (calculated, isolated molecules, 298.15 K, machine-learned potential, ±0.5 kcal/mol)**

bond: radicals formed | bond dissociation enthalpy (kcal/mol)
C-C: [CH2]NC(C)=O + [C]#CCC#N | 117.3
C-C: [C]#CCNC(C)=O + [CH2]C#N | 114.3
N-H: CC(=O)[N]CC#CCC#N + hydrogen atom, [H] | 108.3
C-C: [CH2]C#CCNC(C)=O + [C]#N | 105.3
C-H: [CH2]C(=O)NCC#CCC#N + hydrogen atom, [H] | 98.6
C-N: acetyl radical, C[C]=O + N#CCC#CC[NH] | 96.4
C-C: methyl radical, [CH3] + N#CCC#CCN[C]=O | 89.1
C-H: CC(=O)NCC#C[CH]C#N + hydrogen atom, [H] | 83.6
C-N: CC([NH])=O + [CH2]C#CCC#N | 82.5
C-H: CC(=O)N[CH]C#CCC#N + hydrogen atom, [H] | 82.1